**Computed proton affinities (isolated molecules, 298.15 K, machine-learned potential, ±2 kJ/mol)**

FC(F)(F)Oc1ccc(Cc2ccccc2)o1

{"ion_formed": "FC(F)(F)[OH+]c1ccc(Cc2ccccc2)o1", "atom": "O", "proton_affinity_kj_per_mol": 672.4}

FC(F)(F)c1ccc(S)o1

{"ion_formed": "FC(F)(F)c1ccc([SH2+])o1", "atom": "S", "proton_affinity_kj_per_mol": 732.9}